Computed bond dissociation enthalpies (gas phase, 298.15 K, ±0.6 kcal/mol)

Cc1ccc(COC(=N)CN(C)C)cc1:

bond: radicals formed | bond dissociation enthalpy (kcal/mol)
C-H: Cc1c[c]c(COC(=N)CN(C)C)cc1 + [H] | 112.5
C-H: Cc1[c]cc(COC(=N)CN(C)C)cc1 + [H] | 112.4
C-C: [CH3] + CN(C)CC(=N)OCc1cc[c]cc1 | 103.1
C-C: Cc1cc[c]cc1 + [CH2]OC(=N)CN(C)C | 101.8
N-H: Cc1ccc(COC(=[N])CN(C)C)cc1 + [H] | 99.8
C-O: Cc1ccc(C[O])cc1 + CN(C)C[C]=N | 99.0
C-H: [CH2]c1ccc(COC(=N)CN(C)C)cc1 + [H] | 94.7
C-H: [CH2]N(C)CC(=N)OCc1ccc(C)cc1 + [H] | 93.5
C-H: Cc1ccc([CH]OC(=N)CN(C)C)cc1 + [H] | 90.7
C-H: Cc1ccc(COC(=N)[CH]N(C)C)cc1 + [H] | 87.8
C-C: Cc1ccc(CO[C]=N)cc1 + [CH2]N(C)C | 86.8
C-N: C[N]CC(=N)OCc1ccc(C)cc1 + [CH3] | 78.5
C-N: [CH2]C(=N)OCc1ccc(C)cc1 + C[N]C | 74.7
C-O: [CH2]c1ccc(C)cc1 + CN(C)CC(=N)[O] | 70.1

N#CCC(=N)OCc1ccc(C(F)(F)F)cc1:

C-F: N#CCC(=N)OCc1ccc([C](F)F)cc1 + [F] | 118.9
C-H: N#CCC(=N)OCc1c[c]c(C(F)(F)F)cc1 + [H] | 114.2
C-H: N#CCC(=N)OCc1[c]cc(C(F)(F)F)cc1 + [H] | 113.4
C-C: [C]#N + [CH2]C(=N)OCc1ccc(C(F)(F)F)cc1 | 112.9
C-C: N#CCC(=N)OCc1cc[c]cc1 + F[C](F)F | 110.5
C-C: [CH2]OC(=N)CC#N + FC(F)(F)c1cc[c]cc1 | 102.3
N-H: [N]=C(CC#N)OCc1ccc(C(F)(F)F)cc1 + [H] | 101.2
C-O: N#CC[C]=N + [O]Cc1ccc(C(F)(F)F)cc1 | 100.2
C-H: N#C[CH]C(=N)OCc1ccc(C(F)(F)F)cc1 + [H] | 89.8
C-H: N#CCC(=N)O[CH]c1ccc(C(F)(F)F)cc1 + [H] | 88.2
C-C: [CH2]C#N + N=[C]OCc1ccc(C(F)(F)F)cc1 | 86.1
C-O: N#CCC(=N)[O] + [CH2]c1ccc(C(F)(F)F)cc1 | 69.5

N#CCCC(=N)OCB(O)O:

B-O: N#CCCC(=N)OC[B]O + [OH] | 149.8
C-C: [C]#N + [CH2]CC(=N)OCB(O)O | 121.1
O-H: N#CCCC(=N)OCB([O])O + [H] | 117.5
C-B: [CH2]OC(=N)CCC#N + O[B]O | 104.2
N-H: [N]=C(CCC#N)OCB(O)O + [H] | 98.4
C-O: N#CCC[C]=N + [O]CB(O)O | 95.8
C-C: [CH2]CC#N + N=[C]OCB(O)O | 95.7
C-H: N#CC[CH]C(=N)OCB(O)O + [H] | 94.4
C-H: N#C[CH]CC(=N)OCB(O)O + [H] | 94.2
C-H: N#CCCC(=N)O[CH]B(O)O + [H] | 92.3
C-O: N#CCCC(=N)[O] + [CH2]B(O)O | 78.0
C-C: [CH2]C#N + [CH2]C(=N)OCB(O)O | 77.0